Reaction enthalpies from bond strengths (computed, gas phase, 298.15 K, bond dissociation enthalpies in kJ/mol, from a machine-learned potential, ±2 kJ/mol)

C(=Cc1cccs1)c1ccncc1 + water, O → OC=Cc1cccs1 + pyridine, c1ccncc1
Broken: C-C in C(=Cc1cccs1)c1ccncc1 492.1, O-H in water, O 496.4
Formed: C-O in OC=Cc1cccs1 460.0, C-H in pyridine, c1ccncc1 468.2
ΔH = 988.5 - 928.2 = 60.3 kJ/mol

Brc1c[nH]c2cc(Cc3ccccc3)ccc12 + hydrogen, [H][H] → c1ccc(Cc2ccc3cc[nH]c3c2)cc1 + hydrogen bromide, Br
Broken: C-Br in Brc1c[nH]c2cc(Cc3ccccc3)ccc12 367.4, H-H in hydrogen, [H][H] 435.4
Formed: C-H in c1ccc(Cc2ccc3cc[nH]c3c2)cc1 501.3, Br-H in hydrogen bromide, Br 364.7
ΔH = 802.8 - 866.0 = -63.2 kJ/mol

CC(C)(C)CCC=O + chloromethane, CCl → CC(=O)CCC(C)(C)C + hydrogen chloride, Cl
Broken: C-H in CC(C)(C)CCC=O 372.9, C-Cl in chloromethane, CCl 349.7
Formed: C-C in CC(=O)CCC(C)(C)C 352.3, H-Cl in hydrogen chloride, Cl 431.1
ΔH = 722.6 - 783.4 = -60.8 kJ/mol